Electron affinities of radicals, computed (isolated molecules, 298.15 K, machine-learned potential, ±0.6 kcal/mol)

| radical | anion | electron affinity (kcal/mol) |
| --- | --- | --- |
| CCc1c(C[NH])cccc1C(F)(F)F | CCc1c(C[NH-])cccc1C(F)(F)F | 30.8 |
| CCc1c([NH])cccc1O | CCc1c([NH-])cccc1O | 39.8 |
| CCc1c(N)cccc1[O] | CCc1c(N)cccc1[O-] | 50.1 |
| CC(C)c1cccc([O])c1N(C)C | CC(C)c1cccc([O-])c1N(C)C | 54.1 |
| [CH2]S(=O)(=O)c1cccc(C(C)C)c1F | [CH2-]S(=O)(=O)c1cccc(C(C)C)c1F | 56.5 |
| [CH2]C(=O)Oc1cccc(C#N)c1CC | [CH2-]C(=O)Oc1cccc(C#N)c1CC | 59.2 |
| CC(C)c1cccc(C(C)(C)C)c1C([NH])=O | CC(C)c1cccc(C(C)(C)C)c1C([NH-])=O | 75.1 |